# Calculated electron affinities of radicals (isolated molecules, 298.15 K, machine-learned potential, ±0.5 kcal/mol)

radical	anion	electron affinity (kcal/mol)
NC(=O)[CH]C=NCO	NC(=O)[CH-]C=NCO	58.3
NC(=O)[CH]C=NCF	NC(=O)[CH-]C=NCF	59.3
NC(=O)CC=NC[O]	NC(=O)CC=NC[O-]	68.6
[NH]C(=O)CC=NCF	[NH-]C(=O)CC=NCF	72.1
[NH]C(=O)CC=NCCl	[NH-]C(=O)CC=NCCl	76.0
[NH]C(=O)CC=NCO	[NH-]C(=O)CC=NCO	81.5